Electron affinities of radicals, calculated (isolated molecules, 298.15 K, ±0.5 kcal/mol):

radical	anion	electron affinity (kcal/mol)
[O]Nc1nnon1	[O-]Nc1nnon1	43.6
O[N]c1nnon1	O[N-]c1nnon1	55.8
[CH2]C(=O)OCC=CC(=O)CCl	[CH2-]C(=O)OCC=CC(=O)CCl	50.8
CC(=O)OCC=CC(=O)[CH]Cl	CC(=O)OCC=CC(=O)[CH-]Cl	52.6